Acidities (calculated, isolated molecules, 298.15 K, ±0.02 eV)

CC(=O)C(=N)CC1CO1:

| ion formed | atom | deprotonation enthalpy (eV) |
| --- | --- | --- |
| [CH2-]C(=O)C(=N)CC1CO1 | C | 15.257 |

COCOC(=O)C(O)NC(C)=O:

| ion formed | atom | deprotonation enthalpy (eV) |
| --- | --- | --- |
| COCOC(=O)C(O)[N-]C(C)=O | N | 15.025 |
| COCOC(=O)C([O-])NC(C)=O | O | 15.244 |
| COCOC(=O)[C-](O)NC(C)=O | C | 15.630 |
| [CH2-]C(=O)NC(O)C(=O)OCOC | C | 15.648 |

NC(=O)c1cc(O)no1:

| ion formed | atom | deprotonation enthalpy (eV) |
| --- | --- | --- |
| NC(=O)c1cc([O-])no1 | O | 14.608 |
| [NH-]C(=O)c1cc(O)no1 | N | 15.145 |

CC(CC=O)c1ccc(N)cc1:

| ion formed | atom | deprotonation enthalpy (eV) |
| --- | --- | --- |
| CC([CH-]C=O)c1ccc(N)cc1 | C | 15.604 |
| CC(CC=O)c1ccc([NH-])cc1 | N | 15.755 |

CC(=O)CCC(=N)OCS:

| ion formed | atom | deprotonation enthalpy (eV) |
| --- | --- | --- |
| CC(=O)CCC(=N)OC[S-] | S | 14.809 |
| CC(=O)[CH-]CC(=N)OCS | C | 15.348 |
| [CH2-]C(=O)CCC(=N)OCS | C | 15.514 |

CCCNC(=O)c1cccc(CC)c1:

| ion formed | atom | deprotonation enthalpy (eV) |
| --- | --- | --- |
| CCC[N-]C(=O)c1cccc(CC)c1 | N | 15.303 |

Cc1ccc(O)cc1:

| ion formed | atom | deprotonation enthalpy (eV) |
| --- | --- | --- |
| Cc1ccc([O-])cc1 | O | 15.203 |

CC(C)C1CC(=O)N(CN)C1:

| ion formed | atom | deprotonation enthalpy (eV) |
| --- | --- | --- |
| CC(C)C1[CH-]C(=O)N(CN)C1 | C | 16.035 |
| CC(C)C1CC(=O)N(C[NH-])C1 | N | 16.577 |

CCNC(=O)Cc1ccc(F)cc1:

| ion formed | atom | deprotonation enthalpy (eV) |
| --- | --- | --- |
| CC[N-]C(=O)Cc1ccc(F)cc1 | N | 15.360 |
| CCNC(=O)[CH-]c1ccc(F)cc1 | C | 15.515 |

N=C(O)Cc1ccc([N+](=O)[O-])cc1:

| ion formed | atom | deprotonation enthalpy (eV) |
| --- | --- | --- |
| N=C([O-])Cc1ccc([N+](=O)[O-])cc1 | O | 14.619 |

N#CNC(=S)N[N+](=O)[O-]:

| ion formed | atom | deprotonation enthalpy (eV) |
| --- | --- | --- |
| N#C[N-]C(=S)N[N+](=O)[O-] | N | 13.352 |
| N#CNC(=S)[N-][N+](=O)[O-] | N | 13.357 |